# Computed reaction energies (isolated molecules, 298.15 K, from a machine-learned potential, ±0.017 eV)

| reaction | ΔH (eV) |
| --- | --- |
| N=CCC(=O)O + CO → COC(=O)CC=N + O | -0.187 |
| N=CCC(=O)O + CN → CNC(=O)CC=N + O | -0.281 |
| N=CCC(=O)O + ClCl → N=CC(Cl)C(=O)O + Cl | -1.001 |
| N=CCC(=O)O + [H][H] → NCCC(=O)O | -1.051 |
| N=CCCO + ClCl → N=CC(Cl)CO + Cl | -1.247 |
| N=CCCO → C=CC=N + O | 0.379 |
| N=CCCO + C → CC=N + CCO | 0.250 |
| N=CCCO + [H][H] → NCCCO | -0.952 |
| N=CCCl + O → N=CCO + Cl | 0.108 |
| N=CCCl + C → CC=N + CCl | 0.118 |
| N=CCCl + [H][H] → NCCCl | -1.080 |
| N=CCCl + C → C=N + CCCl | 0.267 |
| N=CCN + C → C=N + CCN | 0.386 |
| N=CCN + [H][H] → NCCN | -0.975 |
| N=CCN + C → CC=N + CN | 0.227 |
| N=CCN + ClCl → N=CC(N)Cl + Cl | -1.423 |
| N=CCl + [H][H] → NCCl | -1.076 |
| N=CF + [H][H] → NCF | -1.031 |